A relaxed molecule: calculated positions (Å); atoms in the order of the SMILES, hydrogens last

N#Cc1ccc(C[C@@H](N)OC(F)(F)F)cc1

{"atoms": ["N", "C", "C", "C", "C", "C", "C", "C", "N", "O", "C", "F", "F", "F", "C", "C", "H", "H", "H", "H", "H", "H", "H", "H", "H"],
 "positions": [[-4.573, -0.899, 3.176], [-3.708, -0.86, 2.406], [-2.639, -0.809, 1.451], [-2.868, -0.285, 0.179], [-1.828, -0.24, -0.74], [-0.557, -0.712, -0.408], [0.568, -0.63, -1.403], [1.426, 0.615, -1.232], [0.658, 1.801, -1.292], [2.117, 0.434, 0.062], [3.356, 0.914, 0.118], [3.81, 0.794, 1.353], [3.43, 2.211, -0.23], [4.2, 0.266, -0.699], [-0.344, -1.237, 0.869], [-1.373, -1.289, 1.795], [-3.85, 0.08, -0.082], [-2.003, 0.164, -1.727], [1.216, -1.5, -1.313], [0.166, -0.605, -2.415], [2.195, 0.643, -2.0], [1.23, 2.628, -1.209], [-0.058, 1.819, -0.579], [0.637, -1.603, 1.137], [-1.206, -1.697, 2.781]]}